## Reaction thermochemistry, computed (isolated molecules, 298.15 K, ±0.6 kcal/mol)

reaction: type | reaction enthalpy (kcal/mol) | Gibbs energy of reaction (kcal/mol)
NC(=O)CNC(=O)CF + water, O ⇌ ammonia, N + O=C(O)CNC(=O)CF: hydrolysis of the C(=O)-N bond | 2.5 | 1.9
NC(=O)CNC(=O)CF + chlorine, ClCl ⇌ NC(=O)C(Cl)NC(=O)CF + hydrogen chloride, Cl: chlorination of a saturated carbon | -27.6 | -27.5